Heats of reaction (calculated, gas phase, 298.15 K, ±0.5 to 1 kcal/mol)

| reaction | ΔH (kcal/mol) |
| --- | --- |
| OB(O)C1CCC(O)C1 → O=C1CCC(B(O)O)C1 + hydrogen, [H][H] | 18.0 |
| C[Si](C)(C)C1CN1F + chlorine, ClCl → C[Si](C)(CCl)C1CN1F + hydrogen chloride, Cl | -25.4 |
| CSC(=C=O)Cc1ccc(C)cc1 + chlorine, ClCl → Cc1ccc(CC(=C=O)SCCl)cc1 + hydrogen chloride, Cl | -28.1 |
| O=[N+]([O-])CO[N+](=O)[O-] + chlorine, ClCl → O=[N+]([O-])OC(Cl)[N+](=O)[O-] + hydrogen chloride, Cl | -21.1 |
| CC(=O)NC1CCc2ccncc2C1OC(F)(F)F + water, O → acetic acid, CC(=O)O + NC1CCc2ccncc2C1OC(F)(F)F | 6.5 |
| C#Cc1cc2cccc(CO)c2[nH]1 + methane, C → acetylene, C#C + Cc1cc2cccc(CO)c2[nH]1 | 7.0 |
| NC(=O)NCF + water, O → NC(=O)O + NCF | -0.3 |
| N#CCC=Cc1cccc([N+](=O)[O-])c1 + water, O → N#CCCC(O)c1cccc([N+](=O)[O-])c1 | -9.5 |
| C=CC(C=O)CC(C=C)N(C)C + hydrogen bromide, Br → C=CC(CC(C=O)CCBr)N(C)C | -16.4 |
| O=[N+]([O-])c1ccc(CN=CC(F)F)cc1 + 3 hydrogen, [H][H] → Nc1ccc(CN=CC(F)F)cc1 + 2 water, O | -109.6 |
| C#Cc1nc(CO)c[nH]1 + methane, C → C#Cc1nc(C)c[nH]1 + methanol, CO | 5.1 |